Computed tautomers (gas phase, 298.15 K, ±1.4 to 3 kJ/mol)

| tautomer A | tautomer B | ΔH (A to B) (kJ/mol) | ΔG (A to B) (kJ/mol) | B at equilibrium (%) |
| --- | --- | --- | --- | --- |
| CS(=O)(=O)C(N)C(=O)OCN | CS(=O)(=O)C(N)=C(O)OCN | 72.7 | 73.3 | <1 |
| CS(=O)(=O)C(N)C(=O)OCN | CS(=O)(=O)C(=N)C(O)OCN | 109.6 | 107.9 | <1 |
| CSCN=CCC(=O)O | CSCN=CC=C(O)O | 29.2 | 32.1 | <1 |
| CSCN=CCC(=O)O | CSCNC=CC(=O)O | -29.1 | -27.0 | >99 |
| CC(=O)NC1COC(C(F)(F)F)C1 | C=C(O)NC1COC(C(F)(F)F)C1 | 101.6 | 105.1 | <1 |
| CC(=O)NC1COC(C(F)(F)F)C1 | CC(O)=NC1COC(C(F)(F)F)C1 | 53.2 | 52.9 | <1 |
| NC(=O)CS(=O)(=O)NCCc1ccccc1 | N=C(O)CS(=O)(=O)NCCc1ccccc1 | 60.3 | 59.7 | <1 |
| NC(=O)CS(=O)(=O)NCCc1ccccc1 | NC(O)=CS(=O)(=O)NCCc1ccccc1 | 60.0 | 60.8 | <1 |
| COC(=O)CCN | COC(O)=CCN | 97.7 | 98.8 | <1 |
| C=CCC(=O)OC[SiH3] | C=CC=C(O)OC[SiH3] | 82.5 | 84.0 | <1 |